# Conformers of NCc1cc(=O)cco1 (calculated, gas phase, atoms numbered as in the SMILES, hydrogens last, ±0.004 eV)

conformer: shape | ΔE (eV)
- 1: H10-N1-C2-C3 58°; N1-C2-C3-C4 -117° | 0.000
- 2: H10-N1-C2-C3 73°; N1-C2-C3-C4 7° | 0.022
- 3: H10-N1-C2-C3 -65°; N1-C2-C3-C4 -120° | 0.054